A relaxed molecule, computed positions (Å). Atoms in the order of the SMILES, hydrogens last

# O=C(/C=C\c1ccncc1)OCCl

atom,x (Å),y (Å),z (Å)
O1,-0.696,1.595,0.071
C2,-1.464,0.932,-0.572
C3,-1.371,-0.495,-0.927
C4,-0.414,-1.368,-0.573
C5,0.834,-1.201,0.186
C6,1.667,-0.086,0.121
C7,2.844,-0.086,0.861
N8,3.236,-1.090,1.649
C9,2.439,-2.160,1.698
C10,1.255,-2.268,0.983
O11,-2.633,1.432,-1.073
C12,-2.842,2.800,-0.849
Cl13,-2.048,3.780,-2.102
H14,-2.212,-0.865,-1.496
H15,-0.597,-2.393,-0.877
H16,1.414,0.766,-0.486
H17,3.504,0.770,0.820
H18,2.767,-2.972,2.334
H19,0.661,-3.170,1.053
H20,-3.908,2.972,-0.929
H21,-2.434,3.108,0.106

Double bonds: O1=C2, C3=C4
Aromatic bonds: C5:C6, C5:C10, C6:C7, C7:N8, N8:C9, C9:C10